# Reaction enthalpies from bond strengths, computed (gas phase, 298.15 K, bond dissociation enthalpies in kJ/mol, ±2 kJ/mol)

CC(=O)C=C(O)C1CC1 + ammonia (N) -> NC=C(O)C1CC1 + acetaldehyde (CC=O)
Broken: C-C in CC(=O)C=C(O)C1CC1 461, N-H in ammonia (N) 449
Formed: C-N in NC=C(O)C1CC1 431, C-H in acetaldehyde (CC=O) 373
ΔH = 910 - 804 = 106 kJ/mol

CC(=O)C=C(O)CC#N + hydrogen sulfide (S) -> CC(=O)S + C=C(O)CC#N
Broken: C-C in CC(=O)C=C(O)CC#N 456, S-H in hydrogen sulfide (S) 380
Formed: C-S in CC(=O)S 310, C-H in C=C(O)CC#N 477
ΔH = 836 - 787 = 49 kJ/mol